Calculated conformers (isolated molecules, atoms numbered as in the SMILES, hydrogens last, machine-learned potential, ±0.4 kJ/mol)

CSCNS(=O)(=O)c1cccc(OC(C)=O)c1

conformer: shape | relative energy (kJ/mol)
1: C1-S2-C3-N4 66°; S2-C3-N4-S5 -166°; C3-N4-S5-O6 49°; N4-S5-C8-C9 -95°; C11-C12-O13-C14 123° | 0.00
2: C1-S2-C3-N4 66°; S2-C3-N4-S5 -161°; C3-N4-S5-O6 50°; N4-S5-C8-C9 93°; C11-C12-O13-C14 -124° | 2.00
3: C1-S2-C3-N4 67°; S2-C3-N4-S5 -166°; C3-N4-S5-O6 -34°; N4-S5-C8-C9 -115°; C11-C12-O13-C14 121° | 3.15
4: C1-S2-C3-N4 -67°; S2-C3-N4-S5 163°; C3-N4-S5-O6 178°; N4-S5-C8-C9 88°; C11-C12-O13-C14 56° | 4.51
5: C1-S2-C3-N4 -67°; S2-C3-N4-S5 164°; C3-N4-S5-O6 -50°; N4-S5-C8-C9 -89°; C11-C12-O13-C14 -58° | 4.54

CSCNS(=O)(=O)c1cccc(S(C)(=O)=O)c1

1: C1-S2-C3-N4 67°; S2-C3-N4-S5 -163°; C3-N4-S5-O6 48°; N4-S5-C8-C9 -93°; C11-C12-S13-C14 -94° | 0.00
2: C1-S2-C3-N4 67°; S2-C3-N4-S5 -160°; C3-N4-S5-O6 180°; N4-S5-C8-C9 -96°; C11-C12-S13-C14 -95° | 0.05
3: C1-S2-C3-N4 67°; S2-C3-N4-S5 -163°; C3-N4-S5-O6 -166°; N4-S5-C8-C9 -127°; C11-C12-S13-C14 -98° | 1.75
4: C1-S2-C3-N4 66°; S2-C3-N4-S5 -160°; C3-N4-S5-O6 -167°; N4-S5-C8-C9 -122°; C11-C12-S13-C14 -97° | 1.85

CSCNS(=O)(=O)c1cccc(S)c1

1: C1-S2-C3-N4 -67°; S2-C3-N4-S5 164°; C3-N4-S5-O6 177°; N4-S5-C8-C9 83°; C11-C12-S13-H24 174° | 0.00
2: C1-S2-C3-N4 -67°; S2-C3-N4-S5 166°; C3-N4-S5-O6 178°; N4-S5-C8-C9 86°; C11-C12-S13-H24 -4° | 0.73
3: C1-S2-C3-N4 -66°; S2-C3-N4-S5 158°; C3-N4-S5-O6 165°; N4-S5-C8-C9 105°; C11-C12-S13-H24 178° | 3.89
4: C1-S2-C3-N4 -66°; S2-C3-N4-S5 158°; C3-N4-S5-O6 30°; N4-S5-C8-C9 -75°; C11-C12-S13-H24 -178° | 3.97

CSc1cccc(S(=O)(=O)NCC(F)(F)F)c1

1: C1-S2-C3-C4 180°; C6-C7-S8-O9 -26°; C7-S8-N11-C12 64°; S8-N11-C12-C13 162°; N11-C12-C13-F14 -64° | 0.00
2: C1-S2-C3-C4 -180°; C6-C7-S8-O9 -3°; C7-S8-N11-C12 -82°; S8-N11-C12-C13 131°; N11-C12-C13-F14 59° | 1.55
3: C1-S2-C3-C4 0°; C6-C7-S8-O9 -146°; C7-S8-N11-C12 -79°; S8-N11-C12-C13 107°; N11-C12-C13-F14 -64° | 2.14
4: C1-S2-C3-C4 -55°; C6-C7-S8-O9 144°; C7-S8-N11-C12 81°; S8-N11-C12-C13 -106°; N11-C12-C13-F14 -175° | 6.39

CSc1cccc(S(=O)(=O)NCCl)c1

1: C1-S2-C3-C4 -175°; C6-C7-S8-O9 -22°; C7-S8-N11-C12 79°; S8-N11-C12-Cl13 -86° | 0.00
2: C1-S2-C3-C4 0°; C6-C7-S8-O9 -166°; C7-S8-N11-C12 73°; S8-N11-C12-Cl13 -85° | 3.43
3: C1-S2-C3-C4 -180°; C6-C7-S8-O9 160°; C7-S8-N11-C12 -66°; S8-N11-C12-Cl13 -151° | 15.08
4: C1-S2-C3-C4 3°; C6-C7-S8-O9 -159°; C7-S8-N11-C12 -66°; S8-N11-C12-Cl13 -154° | 17.56

CSc1cccc(S(=O)(=O)NCS)c1

1: C1-S2-C3-C4 -179°; C6-C7-S8-O9 29°; C7-S8-N11-C12 -63°; S8-N11-C12-S13 -176°; N11-C12-S13-H24 64° | 0.00
2: C1-S2-C3-C4 -177°; C6-C7-S8-O9 158°; C7-S8-N11-C12 64°; S8-N11-C12-S13 175°; N11-C12-S13-H24 -64° | 0.07
3: C1-S2-C3-C4 1°; C6-C7-S8-O9 -28°; C7-S8-N11-C12 63°; S8-N11-C12-S13 176°; N11-C12-S13-H24 -65° | 2.08
4: C1-S2-C3-C4 -61°; C6-C7-S8-O9 151°; C7-S8-N11-C12 63°; S8-N11-C12-S13 175°; N11-C12-S13-H24 -64° | 7.43